## Computed interaction energies (gas phase, molecules kept rigid in the shapes that they have in contact, zero with the same shapes far apart, from a machine-learned potential, ±0.004 eV)

### C=C(C)CC=N and CBr, H···Br

distance (Å),energy (eV)
2.59,-0.099
2.79,-0.176
2.99,-0.194
3.19,-0.184
3.39,-0.163
3.69,-0.127
3.99,-0.096
4.49,-0.060
4.99,-0.037
5.99,-0.016
6.99,-0.008
8.99,-0.003

### C=CCC(=O)Br and c1ccoc1, Br···C

distance (Å),energy (eV)
3.32,-0.155
3.52,-0.218
3.72,-0.233
3.92,-0.224
4.12,-0.204
4.42,-0.168
4.72,-0.133
5.22,-0.088
5.72,-0.057
6.72,-0.025
7.72,-0.013
9.72,-0.004

### CSCC(=O)S and O=c1cccc[nH]1, S···O

distance (Å),energy (eV)
2.83,-0.213
3.03,-0.520
3.23,-0.587
3.43,-0.551
3.63,-0.478
3.93,-0.363
4.23,-0.268
4.73,-0.162
5.23,-0.102
6.23,-0.046
7.23,-0.023
9.23,-0.009

### CCCCF and FC(F)F, F···C

distance (Å),energy (eV)
2.82,-0.075
3.02,-0.156
3.22,-0.173
3.42,-0.164
3.62,-0.144
3.92,-0.113
4.22,-0.087
4.72,-0.056
5.22,-0.037
6.22,-0.018
7.22,-0.010
9.22,-0.004

### C[N+](C)(C)C and [H][H], C···H

distance (Å),energy (eV)
3.25,-0.027
3.45,-0.042
3.65,-0.046
3.85,-0.044
4.05,-0.040
4.35,-0.033
4.65,-0.026
5.15,-0.018
5.65,-0.013
6.65,-0.007
7.65,-0.004
9.65,-0.001

### [OH3+] and BrBr, H···Br

distance (Å),energy (eV)
1.68,-0.270
1.88,-0.616
2.08,-0.693
2.28,-0.652
2.48,-0.570
2.78,-0.437
3.08,-0.328
3.58,-0.206
4.08,-0.135
5.08,-0.066
6.08,-0.032
8.08,-0.011